**Computed tautomeric equilibria (isolated molecules, 298.15 K, machine-learned potential, ±3 kJ/mol)**

tautomer A: tautomer B, ΔH (A to B) (kJ/mol), ΔG (A to B) (kJ/mol), B at equilibrium (%)
CSc1ccc2nc(O)[nH]c2c1: CSc1ccc2[nH]c(=O)[nH]c2c1, -46.7, -47.5, >99
CSc1ccc2nc(O)[nH]c2c1: CSc1ccc2[nH]c(O)nc2c1, 1.0, 1.0, 40
CSc1ccc2nc(S(C)(=O)=O)[nH]c2c1: CSc1ccc2[nH]c(S(C)(=O)=O)nc2c1, 0.7, 0.6, 44
CSc1ccc2nc([N+](=O)[O-])[nH]c2c1: CSc1ccc2[nH]c([N+](=O)[O-])nc2c1, -3.5, -2.1, 70
CSc1nc2ccc(C(C)(C)C)cc2[nH]1: CSc1nc2cc(C(C)(C)C)ccc2[nH]1, 0.3, 0.0, 50